Geometry of C=C/C=C\P(C)C, C6H11P, computed (gas phase, Å, at the energy minimum)

Rotational constants (GHz): 4.657, 1.017, 0.975

18
C=C/C=C\P(C)C C6H11P
C -0.2073 -2.7547 2.3436
C -0.2881 -1.8230 1.3857
C 0.6356 -0.7028 1.3084
C 0.6159 0.2718 0.3817
P -0.5782 0.3941 -0.9826
C 0.6163 0.6584 -2.3560
C -1.0922 2.1425 -0.7343
H 0.5606 -2.7061 3.1048
H -0.9022 -3.5799 2.3884
H -1.0612 -1.8844 0.6304
H 1.4001 -0.6723 2.0793
H 1.3715 1.0522 0.4471
H 1.1479 -0.2694 -2.5607
H 1.3403 1.4393 -2.1176
H 0.0708 0.9443 -3.2549
H -1.7278 2.2157 0.1464
H -1.6689 2.4703 -1.5990
H -0.2331 2.8038 -0.6105